Computed isomers (isolated molecules, 298.15 K):

C17H20BFO3S2 (±0.015 eV)

isomer: enthalpy above the lowest of these (eV)
Cc1ccc(OCCC#C[C@H]2S[C@@H](B(O)O)C[C@H]3CS[C@H]32)c(F)c1: 0.112
Cc1ccc(OCCC#C[C@H]2S[C@@H](B(O)O)C[C@H]3CS[C@@H]32)c(F)c1: 0.084
Cc1ccc(OCCC#C[C@H]2S[C@@H](B(O)O)C[C@@H]3CS[C@H]32)c(F)c1: 0.001
Cc1ccc(OCCC#C[C@H]2S[C@H](B(O)O)C[C@H]3CS[C@@H]32)c(F)c1: 0.000

C6H8F3NOS (±0.01 eV)

C=C[C@H](N)S/C=C/OC(F)(F)F: 0.000
C=C[C@H](N)S/C=C\OC(F)(F)F: 0.000

C11H12ClF3N2O3S2 (±0.014 eV)

CCOc1sncc1C(=O)N[C@H]1CS[C@@H](Cl)[C@H]1OC(F)(F)F: 0.118
CCOc1sncc1C(=O)N[C@H]1CS[C@H](Cl)[C@@H]1OC(F)(F)F: 0.083
CCOc1sncc1C(=O)N[C@H]1CS[C@@H](Cl)[C@@H]1OC(F)(F)F: 0.072
CCOc1sncc1C(=O)N[C@H]1CS[C@H](Cl)[C@H]1OC(F)(F)F: 0.000

C15H19N3O3S (±0.014 eV)

CN[C@H]1OCCC[C@@H]1C#CN(C=O)c1ccsc1NC(C)=O: 0.008
CN[C@H]1OCCC[C@H]1C#CN(C=O)c1ccsc1NC(C)=O: 0.000

C9H16F3N (±0.01 eV)

CN(C)[C@H]1CCCC[C@H]1C(F)(F)F: 0.141
CN(C)[C@H]1CCCC[C@@H]1C(F)(F)F: 0.000

C10H15F3O (±0.03 eV)

C=C[C@H]1CCC[C@@H](C(F)(F)F)[C@@H]1CO: 0.759
FC(F)(F)[C@H]1CCC[C@H]2OCCC[C@@H]21: 0.099
FC(F)(F)O[C@H]1CC[C@@H]2CCC[C@H]2C1: 0.003
FC(F)(F)O[C@]12CCCC[C@@H]1CCC2: 0.000

C15H25NO (±0.012 eV)

C#C[C@H]1CCCC[C@@H](OC2CCNCC2)CC1: 0.003
C#C[C@H]1CCCC[C@H](OC2CCNCC2)CC1: 0.000

C12H20N8O4 (±0.015 eV)

Cn1cnnc1C(=O)N[C@]12NCCCC[C@H](NO)[C@@H]1[C@@H]([N+](=O)[O-])N2: 0.194
Cn1cnnc1C(=O)N[C@]12NCCCC[C@@H](NO)[C@H]1[C@@H]([N+](=O)[O-])N2: 0.165
Cn1cnnc1C(=O)N[C@]12NCCCC[C@H](NO)[C@H]1[C@@H]([N+](=O)[O-])N2: 0.152
Cn1cnnc1C(=O)N[C@]12NCCCC[C@H](NO)[C@@H]1[C@H]([N+](=O)[O-])N2: 0.000